## Calculated geometry of O=[N+]([O-])c1ccc(-c2cc(F)n[nH]2)cc1, C9H6FN3O2 (gas phase, Å, at the energy minimum)

21
C9H6FN3O2
C -1.98 -0.90 1.82
H 2.93 1.01 -0.83
C 1.87 0.81 -0.81
C -0.31 1.14 -1.82
F -2.94 -2.23 3.60
H -1.95 0.19 -0.82
O 0.93 2.59 -3.73
N -0.81 -2.56 2.86
H 1.90 -0.31 1.00
N 1.67 2.13 -2.88
H -2.78 -0.21 1.60
C -0.72 -0.95 1.26
N -0.06 -1.94 1.92
C 1.28 0.07 0.20
C 1.06 1.34 -1.81
H 0.84 -2.32 1.70
C -0.09 -0.16 0.21
C -1.95 -1.91 2.79
C -0.88 0.38 -0.81
O 2.88 2.29 -2.84
H -0.90 1.56 -2.62

Rotational constants (GHz): 2.575, 0.236, 0.218